Distorted molecules, calculated positions (nm) and forces (kJ/mol/nm, ±9). Atoms in the order of the SMILES, hydrogens last

O=C(O)CCC(=O)[C@H](O)c1ccc([N+](=O)[O-])cc1:

Energy above the relaxed shape: 39.4 kJ/mol

atom  x (nm)   y (nm)   z (nm)   Fx (kJ/mol/nm)  Fy (kJ/mol/nm)  Fz (kJ/mol/nm)
O1    -0.3343  -0.1232  -0.1261  138             -72             151
C2    -0.3561  -0.1740  -0.0182  -277            635             -1529
O3    -0.4677  -0.2413  0.0053   -448            -595            782
C4    -0.2649  -0.1635  0.0971   -51             596             1490
C5    -0.1434  -0.0768  0.0617   211             -2836           611
C6    -0.0595  -0.1502  -0.0410  440             -1225           -702
O7    -0.0464  -0.2732  -0.0494  -500            1973            486
C8    0.0157   -0.0626  -0.1410  -702            -1355           -1241
O9    0.0951   -0.1428  -0.2271  -618            -1380           619
C10   0.0988   0.0361   -0.0721  1004            1573            427
C11   0.0582   0.1703   -0.0604  1773            51              1183
C12   0.1384   0.2659   0.0092   -1348           -1236           -680
C13   0.2546   0.2220   0.0656   894             -703            -37
N14   0.3392   0.3163   0.1393   -1424           1305            -207
O15   0.4422   0.2769   0.1874   836             -277            344
O16   0.2952   0.4321   0.1485   516             -774            6
C17   0.3010   0.0909   0.0509   0               -735            -160
C18   0.2240   -0.0030  -0.0202  -52             1170            487
H19   -0.5223  -0.2451  -0.0740  228             176             -147
H20   -0.2368  -0.2646  0.1272   81              147             49
H21   -0.3217  -0.1173  0.1827   481             -515            -738
H22   -0.1749  0.0175   0.0293   -123            1333            -493
H23   -0.0770  -0.0709  0.1484   -177            342             79
H24   -0.0643  -0.0164  -0.2016  183             178             289
H25   0.0673   -0.2379  -0.2082  412             1588            -218
H26   -0.0333  0.2041   -0.0999  -950            167             -539
H27   0.1045   0.3665   0.0229   9               295             -64
H28   0.3968   0.0613   0.0956   -504            255             -264
H29   0.2607   -0.1031  -0.0358  -34             -79             21

Bond to hydrogen, length, relaxed length, force on H away from its neighbour:
O3–H19 0.0964 0.0965 -15
C4–H20 0.1092 0.1090 -102
C4–H21 0.1126 0.1090 -1015
C5–H22 0.1046 0.1088 1392
C5–H23 0.1094 0.1092 -26
C8–H24 0.1105 0.1097 -217
O9–H25 0.1009 0.0968 -1652
C11–H26 0.1052 0.1082 1082
C12–H27 0.1070 0.1079 266
C17–H28 0.1098 0.1078 -616
C18–H29 0.1078 0.1080 59

C=C(C)[C@H]1O[C@@H]1OC(C)=O:

Energy above the relaxed shape: 274.6 kJ/mol

atom  x (nm)   y (nm)   z (nm)   Fx (kJ/mol/nm)  Fy (kJ/mol/nm)  Fz (kJ/mol/nm)
C1    -0.1303  -0.2520  0.1113   5138            -576            1755
C2    -0.0099  -0.1992  0.0878   1730            920             -3059
C3    0.1253   -0.2429  0.1398   -1387           2599            3263
C4    0.0169   -0.0943  -0.0336  -10987          511             8851
O5    -0.1117  -0.0575  -0.0914  781             673             -235
C6    -0.0471  0.0394   -0.0100  1184            -2472           -112
O7    0.0199   0.1350   -0.0780  -189            1552            -719
C8    -0.0519  0.2524   -0.0894  4542            -128            -2964
C9    0.0379   0.3466   -0.1758  -4255           4329            8587
O10   -0.1567  0.2715   -0.0440  -2682           542             1283
H11   -0.1335  -0.3268  0.1840   -318            -1040           1027
H12   -0.2120  -0.2164  0.0732   -4332           1791            -2317
H13   0.1800   -0.1518  0.1861   -731            -1241           -923
H14   0.1873   -0.2880  0.0729   1491            -975            -2175
H15   0.1156   -0.3101  0.2228   -195            -484            462
H16   0.0962   -0.1073  -0.0771  7678            -1006           -5256
H17   -0.0897  0.0808   0.0806   -442            -799            39
H18   -0.0211  0.4470   -0.1668  1007            -1582           -768
H19   0.1264   0.3689   -0.1204  769             -279            269
H20   0.0559   0.3212   -0.2642  1200            -2335           -7009

Bond to hydrogen, length, relaxed length, force on H away from its neighbour:
C1–H11 0.1044 0.1081 1471
C1–H12 0.0969 0.1080 5220
C3–H13 0.1159 0.1091 -1689
C3–H14 0.1018 0.1091 2771
C3–H15 0.1072 0.1086 679
C4–H16 0.0914 0.1085 9308
C6–H17 0.1083 0.1082 -99
C9–H18 0.1168 0.1084 -1928
C9–H19 0.1068 0.1087 719
C9–H20 0.0937 0.1088 7474

CCC/N=C\[S@](C)=O:

Energy above the relaxed shape: 135.8 kJ/mol

atom  x (nm)   y (nm)   z (nm)   Fx (kJ/mol/nm)  Fy (kJ/mol/nm)  Fz (kJ/mol/nm)
C1    -0.0946  -0.1361  0.2014   -3381           -909            -271
C2    0.0451   -0.1072  0.1964   3664            827             -1547
C3    0.0795   -0.0247  0.0586   -1416           -3129           2920
N4    0.0151   0.0991   0.0756   -2466           2615            -5906
C5    -0.0436  0.1434   -0.0431  710             -955            4604
S6    -0.0858  0.0530   -0.1993  2289            -2606           3592
C7    0.0682   0.0969   -0.2681  -186            93              -1984
O8    -0.1913  0.1283   -0.2549  -2560           2223            -1887
H9    -0.1578  -0.0446  0.2010   444             -477            -28
H10   -0.1283  -0.1986  0.1123   337             585             1121
H11   -0.1173  -0.1891  0.2948   -249            -71             -342
H12   0.1087   -0.1987  0.2008   -476            440             -278
H13   0.0795   -0.0477  0.2820   -175            154             -302
H14   0.1815   -0.0121  0.0595   2405            503             -75
H15   0.0555   -0.0933  -0.0243  -386            562             -99
H16   -0.0995  0.2393   -0.0377  397             -542            -178
H17   0.1530   0.0584   -0.2168  460             -229            659
H18   0.0677   0.0582   -0.3704  110             7               25
H19   0.0640   0.2031   -0.2739  475             912             -24

Bond to hydrogen, length, relaxed length, force on H away from its neighbour:
C1–H9 0.1112 0.1089 -645
C1–H10 0.1139 0.1090 -1297
C1–H11 0.1098 0.1089 -205
C2–H12 0.1115 0.1091 -643
C2–H13 0.1098 0.1090 -207
C3–H14 0.1028 0.1091 2448
C3–H15 0.1102 0.1097 -191
C5–H16 0.1111 0.1091 -676
C7–H17 0.1063 0.1088 768
C7–H18 0.1094 0.1087 -26
C7–H19 0.1064 0.1088 892

Cc1ccc(CC(=O)Cc2cccs2)cc1:

Energy above the relaxed shape: 511.4 kJ/mol

atom  x (nm)   y (nm)   z (nm)   Fx (kJ/mol/nm)  Fy (kJ/mol/nm)  Fz (kJ/mol/nm)
C1    -0.3143  -0.0859  0.2846   -10823          2414            3301
C2    -0.2017  -0.0508  0.2279   8434            -1471           -2797
C3    -0.0936  -0.1496  0.2344   -1424           171             1206
C4    0.0316   -0.1232  0.1806   -96             -4810           2896
C5    0.0535   -0.0097  0.1142   -924            2097            -1628
C6    0.1770   0.0126   0.0484   7785            173             1465
C7    0.2328   -0.1034  -0.0430  -6281           4064            -660
O8    0.3269   -0.1682  -0.0295  3161            -2202           340
C9    0.1239   -0.1035  -0.1585  7822            -5226           -2335
C10   0.1245   0.0101   -0.2386  -4222           5224            -885
C11   0.0063   0.0936   -0.2448  -890            -2963           661
C12   0.0219   0.2037   -0.3299  -4365           2573            1269
C13   0.1461   0.2253   -0.3637  3249            3153            -3647
S14   0.2413   0.1002   -0.3182  3526            -1892           105
C15   -0.0475  0.0822   0.0937   -1608           -1038           2257
C16   -0.1748  0.0619   0.1596   2582            784             -2083
H17   -0.3325  -0.0476  0.3895   500             -120            -807
H18   -0.4179  -0.0286  0.2279   2721            -1538           1360
H19   -0.3441  -0.1845  0.2930   -67             -2085           -277
H20   -0.1211  -0.2423  0.2967   875             1294            -1184
H21   0.1119   -0.2052  0.2045   -1238           1795            -858
H22   0.2726   0.0074   0.1319   -2427           557             -1600
H23   0.1983   0.1089   -0.0069  -802            -983            631
H24   0.0385   -0.1432  -0.1280  -3780           -932            1369
H25   0.1722   -0.1921  -0.2301  -1235           1539            1447
H26   -0.0911  0.0540   -0.1935  1832            1053            -1121
H27   -0.0497  0.2906   -0.3475  465             -1704           255
H28   0.1908   0.3109   -0.4375  -1154           -2259           2084
H29   -0.0182  0.1701   0.0438   -323            957             -666
H30   -0.2522  0.1268   0.1369   -1298           1375            -98

Bond to hydrogen, length, relaxed length, force on H away from its neighbour:
C1–H17 0.1131 0.1091 -869
C1–H18 0.1313 0.1088 -3406
C1–H19 0.1033 0.1088 1986
C3–H20 0.1150 0.1082 -1893
C4–H21 0.1172 0.1083 -2278
C6–H22 0.1270 0.1089 -2901
C6–H23 0.1131 0.1090 -1297
C9–H24 0.0990 0.1092 4057
C9–H25 0.1237 0.1089 -2421
C11–H26 0.1170 0.1079 -2373
C12–H27 0.1140 0.1080 -1631
C13–H28 0.1215 0.1076 -3281
C15–H29 0.1052 0.1083 1025
C16–H30 0.1035 0.1082 1854